Enthalpies of isomers (computed, isolated molecules, 298.15 K)

**C12H15ClN4O3S (±0.3 kcal/mol)**

isomer	relative enthalpy (kcal/mol)
CC(=O)Nc1cn(C(=O)O[C@H]2C[C@H](Cl)[C@H]3CSN[C@H]32)cn1	0.0
CC(=O)Nc1cn(C(=O)O[C@H]2C[C@H](Cl)[C@@H]3CSN[C@@H]32)cn1	0.2
CC(=O)Nc1cn(C(=O)O[C@H]2C[C@H](Cl)[C@@H]3CSN[C@H]32)cn1	7.1
CC(=O)Nc1cn(C(=O)O[C@H]2C[C@H](Cl)[C@H]3CSN[C@@H]32)cn1	8.2

**C3H4BrN (±0.2 kcal/mol)**

isomer	relative enthalpy (kcal/mol)
C=C/C=N/Br	0.0
NCC#CBr	13.3

**C14H25NS (±0.3 kcal/mol)**

isomer	relative enthalpy (kcal/mol)
C=CCN(C)[C@H]1CC[C@@H]2C[C@H](C)SC[C@H]2C1	0.0
C=CCN(C)[C@H]1CC[C@H]2C[C@H](C)SC[C@@H]2C1	2.7
C=CCN(C)[C@H]1CC[C@H]2C[C@@H](C)SC[C@@H]2C1	5.9
C=CCN(C)[C@H]1CC[C@H]2C[C@@H](C)SC[C@H]2C1	7.6

**C10H11F2NO (±0.6 kcal/mol)**

isomer	relative enthalpy (kcal/mol)
O=C(CCF)NCc1ccc(F)cc1	0.0
C/N=C(/CC(F)F)Oc1ccccc1	18.4
Nc1ccc(/C=C/OCC(F)F)cc1	23.0
CCO[C@H]1Cc2ccnc(C(F)F)c21	41.9
C=C[C@H](N/C=C/C(F)F)c1ccco1	49.8

**C8H8F3NS (±0.2 kcal/mol)**

isomer	relative enthalpy (kcal/mol)
C/N=C(\Cc1cccs1)C(F)(F)F	0.0
C/N=C(/Cc1cccs1)C(F)(F)F	1.4

**C6H10O4 (±0.2 kcal/mol)**

isomer	relative enthalpy (kcal/mol)
COC[C@H]1COC(=O)[C@@H]1O	0.0
COC[C@H]1COC(=O)[C@H]1O	0.3

**C12H16O (±0.6 kcal/mol)**

isomer	relative enthalpy (kcal/mol)
C[C@H]1CCC[C@@H](c2ccccc2)O1	0.0
C[C@H]1CO[C@H](Cc2ccccc2)C1	4.8
C[C@H]1C[C@@H](Cc2ccccc2)CO1	5.6
CC[C@H]1C[C@H](c2ccccc2)CO1	6.2
CC[C@H]1CO[C@H](c2ccccc2)C1	7.1
C#CC[C@H]1CC[C@@H](C2CCC2)C1=O	56.8

**C6H11NO3S (±0.2 kcal/mol)**

isomer	relative enthalpy (kcal/mol)
CS(=O)(=O)C/C(=N\O)C1CC1	0.0
CS(=O)(=O)C/C(=N/O)C1CC1	1.2